## Bond dissociation enthalpy by substituent, computed (isolated molecules, 298.15 K, machine-learned potential, ±0.6 kcal/mol)

substituent: molecule | product | bond dissociation enthalpy (kcal/mol)
- tert-butyl: CC(C)(C)CNCc1ccccc1 | CC(C)(C)C[N]Cc1ccccc1 + [H] | 94.0
- isopropyl: CC(C)CNCc1ccccc1 | CC(C)C[N]Cc1ccccc1 + [H] | 94.3
- H: CNCc1ccccc1 | C[N]Cc1ccccc1 + [H] | 94.6
- hydroxymethyl: OCCNCc1ccccc1 | OCC[N]Cc1ccccc1 + [H] | 94.9
- cyclopropyl: c1ccc(CNCC2CC2)cc1 | c1ccc(C[N]CC2CC2)cc1 + [H] | 94.9
- carbamoyl: NC(=O)CNCc1ccccc1 | NC(=O)C[N]Cc1ccccc1 + [H] | 95.1
- methylthio: CSCNCc1ccccc1 | CSC[N]Cc1ccccc1 + [H] | 95.5
- aminomethyl: NCCNCc1ccccc1 | NCC[N]Cc1ccccc1 + [H] | 95.7
- carboxy: O=C(O)CNCc1ccccc1 | O=C(O)C[N]Cc1ccccc1 + [H] | 96.5
- methylsulfonyl: CS(=O)(=O)CNCc1ccccc1 | CS(=O)(=O)C[N]Cc1ccccc1 + [H] | 96.5
- phenyl: c1ccc(CNCc2ccccc2)cc1 | c1ccc(C[N]Cc2ccccc2)cc1 + [H] | 96.7
- hydroxy: OCNCc1ccccc1 | OC[N]Cc1ccccc1 + [H] | 96.7
- acetyl: CC(=O)CNCc1ccccc1 | CC(=O)C[N]Cc1ccccc1 + [H] | 96.9
- trifluoromethyl: FC(F)(F)CNCc1ccccc1 | FC(F)(F)C[N]Cc1ccccc1 + [H] | 96.9
- mercapto: SCNCc1ccccc1 | SC[N]Cc1ccccc1 + [H] | 97.3
- ethynyl: C#CCNCc1ccccc1 | C#CC[N]Cc1ccccc1 + [H] | 97.4
- cyano: N#CCNCc1ccccc1 | N#CC[N]Cc1ccccc1 + [H] | 97.9
- methoxycarbonyl: COC(=O)CNCc1ccccc1 | COC(=O)C[N]Cc1ccccc1 + [H] | 98.3
- acetamido: CC(=O)NCNCc1ccccc1 | CC(=O)NC[N]Cc1ccccc1 + [H] | 98.3
- fluoro: FCNCc1ccccc1 | FC[N]Cc1ccccc1 + [H] | 100.1